Conformers of O=C(Nc1ncccn1)N(/C=N/OCO)c1cnccn1, calculated (gas phase, atoms numbered as in the SMILES, hydrogens last, from a machine-learned potential, ±0.004 eV)

conformer: shape | energy above the lowest (eV)
1: O1-C2-N3-C4 -25°; C2-N3-C4-N5 31°; O1-C2-N10-C11 154°; C2-N10-C11-N12 31°; C11-N12-O13-C14 168°; hydrogen bond N3-H···N12 1.73 Å; hydrogen bond O15-H···N9 2.23 Å | 0.000
2: O1-C2-N3-C4 -151°; C2-N3-C4-N5 -177°; O1-C2-N10-C11 14°; C2-N10-C11-N12 -160°; C11-N12-O13-C14 -180° | 0.041
3: O1-C2-N3-C4 -2°; C2-N3-C4-N5 -9°; O1-C2-N10-C11 -172°; C2-N10-C11-N12 -3°; C11-N12-O13-C14 -167°; hydrogen bond N3-H···N12 1.82 Å | 0.075
4: O1-C2-N3-C4 -7°; C2-N3-C4-N5 153°; O1-C2-N10-C11 -9°; C2-N10-C11-N12 -174°; C11-N12-O13-C14 -165°; hydrogen bond N3-H···N21 2.00 Å | 0.076
5: O1-C2-N3-C4 156°; C2-N3-C4-N5 174°; O1-C2-N10-C11 146°; C2-N10-C11-N12 -33°; C11-N12-O13-C14 173° | 0.084